Proton affinities, calculated (isolated molecules, 298.15 K, ±0.5 kcal/mol)

**COc1ccc(COC(=N)CCO)cc1**

| ion formed | atom | proton affinity (kcal/mol) |
| --- | --- | --- |
| COc1ccc(COC(=[NH2+])CCO)cc1 | N | 236.6 |
| COc1ccc(C[OH+]C(=N)CCO)cc1 | O | 202.6 |
| C[OH+]c1ccc(COC(=N)CCO)cc1 | O | 190.4 |

**CP(C)COC(=N)Cc1ccccc1**

| ion formed | atom | proton affinity (kcal/mol) |
| --- | --- | --- |
| CP(C)COC(=[NH2+])Cc1ccccc1 | N | 232.3 |
| C[PH+](C)COC(=N)Cc1ccccc1 | P | 231.2 |
| CP(C)C[OH+]C(=N)Cc1ccccc1 | O | 195.2 |

**CS(=O)(=O)CC(=N)OCN**

| ion formed | atom | proton affinity (kcal/mol) |
| --- | --- | --- |
| CS(=O)(=O)CC(=[NH2+])OCN | N | 223.9 |
| CS(=O)(=O)CC(=N)OC[NH3+] | N | 220.8 |

**CS(=O)(=O)COC(=N)CCl**

| ion formed | atom | proton affinity (kcal/mol) |
| --- | --- | --- |
| CS(=O)(=O)COC(=[NH2+])CCl | N | 216.8 |

**CS(=O)COC(=N)CB(O)O**

| ion formed | atom | proton affinity (kcal/mol) |
| --- | --- | --- |
| CS(=O)COC(=[NH2+])CB(O)O | N | 227.5 |
| CS(=[OH+])COC(=N)CB(O)O | O | 218.1 |
| CS(=O)COC(=N)CB(O)[OH2+] | O | 190.9 |

**CS(=O)COC(=N)C[N+](=O)[O-]**

| ion formed | atom | proton affinity (kcal/mol) |
| --- | --- | --- |
| CS(=O)COC(=[NH2+])C[N+](=O)[O-] | N | 220.8 |
| CS(=[OH+])COC(=N)C[N+](=O)[O-] | O | 216.1 |

**CS(=O)COC(=N)Cc1ccc(C#N)cc1**

| ion formed | atom | proton affinity (kcal/mol) |
| --- | --- | --- |
| CS(=O)COC(=[NH2+])Cc1ccc(C#N)cc1 | N | 227.7 |
| CS(=O)COC(=N)Cc1ccc(C#[NH+])cc1 | N | 198.1 |

**CSCC(=N)OCCCO**

| ion formed | atom | proton affinity (kcal/mol) |
| --- | --- | --- |
| CSCC(=[NH2+])OCCCO | N | 231.7 |
| C[SH+]CC(=N)OCCCO | S | 204.8 |

**CSCOC(C)=N**

| ion formed | atom | proton affinity (kcal/mol) |
| --- | --- | --- |
| CSCOC(C)=[NH2+] | N | 226.4 |
| C[SH+]COC(C)=N | S | 199.7 |
| CSC[OH+]C(C)=N | O | 188.0 |

**C[Si](C)(C)CC(=N)OCC=O**

| ion formed | atom | proton affinity (kcal/mol) |
| --- | --- | --- |
| C[Si](C)(C)CC(=[NH2+])OCC=O | N | 229.5 |
| C[Si](C)(C)CC(=N)[OH+]CC=O | O | 192.8 |

**Cc1ccc(COC(=N)CC(C)C)cc1**

| ion formed | atom | proton affinity (kcal/mol) |
| --- | --- | --- |
| Cc1ccc(COC(=[NH2+])CC(C)C)cc1 | N | 233.2 |
| Cc1ccc(C[OH+]C(=N)CC(C)C)cc1 | O | 195.5 |

**Cc1ccc(COC(=N)CN(C)C)cc1**

| ion formed | atom | proton affinity (kcal/mol) |
| --- | --- | --- |
| Cc1ccc(COC(=[NH2+])CN(C)C)cc1 | N | 236.5 |
| Cc1ccc(COC(=N)C[NH+](C)C)cc1 | N | 236.0 |